Conformers of C=C(C)/C=N\C(=O)CS(C)(=O)=O (calculated, isolated molecules, atoms numbered as in the SMILES, hydrogens last, ±0.004 eV):

{"conformer": "1", "shape": "C1-C2-C4-N5 -180°; C4-N5-C6-O7 -73°; N5-C6-C8-S9 -148°; C6-C8-S9-C10 -64°", "delta_e_ev": 0.000}
{"conformer": "2", "shape": "C1-C2-C4-N5 179°; C4-N5-C6-O7 -72°; N5-C6-C8-S9 -33°; C6-C8-S9-C10 77°", "delta_e_ev": 0.033}
{"conformer": "3", "shape": "C1-C2-C4-N5 -49°; C4-N5-C6-O7 79°; N5-C6-C8-S9 92°; C6-C8-S9-C10 60°", "delta_e_ev": 0.059}